Bonds broken and formed (computed, isolated molecules, 298.15 K, bond dissociation enthalpies in kcal/mol, ±0.6 kcal/mol)

COC(=O)CNCC(C)(C)C + hydrogen, [H][H] → methyl acetate, COC(C)=O + CC(C)(C)CN; broken C-N in COC(=O)CNCC(C)(C)C 78.3, H-H in hydrogen, [H][H] 104.1; formed C-H in methyl acetate, COC(C)=O 98.5, N-H in CC(C)(C)CN 98.8; ΔH 182.4 - 197.3 = -14.9 kcal/mol

CC(C)c1ccc2ccc(F)cc2n1 + water, O → methanol, CO + CCc1ccc2ccc(F)cc2n1; broken C-C in CC(C)c1ccc2ccc(F)cc2n1 76.3, O-H in water, O 118.6; formed C-O in methanol, CO 91.8, C-H in CCc1ccc2ccc(F)cc2n1 86.8; ΔH 194.9 - 178.6 = 16.3 kcal/mol